Distorted molecules: calculated positions (Å) and forces (kcal/mol/Å, ±0.2); atoms in the order of the SMILES, hydrogens last

**CO[C@@H]1C(=O)NC(=O)[C@H]1Cc1ccccc1**

Energy above the relaxed shape: 55.6 kcal/mol

29
positions, forces
C -0.314 2.395 -2.534 -86.3 -16.7 87.3
O 0.603 2.128 -1.556 100.9 -2.2 29.1
C 0.297 1.468 -0.383 -73.3 29.0 -0.7
C -0.369 2.492 0.620 63.1 -63.6 47.5
O -1.085 3.392 0.467 -63.6 66.2 -42.3
N 0.115 2.201 1.903 87.4 -89.1 -111.4
C 1.100 1.126 1.825 -33.7 3.3 126.2
O 1.544 0.626 2.895 -18.2 25.6 -83.2
C 1.363 0.757 0.416 32.4 126.3 -22.3
C 1.651 -0.591 0.089 66.9 -85.4 -26.7
C 0.506 -1.551 0.142 -30.8 14.2 -24.7
C -0.240 -1.805 -1.037 10.1 -23.0 66.3
C -1.326 -2.632 -1.014 -2.1 -4.0 79.4
C -1.771 -3.091 0.266 -34.6 -22.4 2.9
C -1.120 -2.786 1.504 13.9 29.3 -159.4
C 0.003 -1.991 1.353 9.0 -10.3 19.4
H 0.203 2.817 -3.273 41.1 26.9 -76.4
H -0.834 1.454 -2.728 -7.4 6.7 -17.6
H -1.004 3.168 -2.110 -1.0 -15.9 -16.5
H -0.484 0.773 -0.663 -12.9 -13.8 9.3
H -0.292 2.465 2.710 -31.9 26.9 72.9
H 2.282 1.432 0.185 -21.2 -25.9 8.0
H 2.141 -0.608 -0.984 -18.7 -3.5 49.2
H 2.405 -0.930 0.870 -11.4 4.2 -27.9
H 0.059 -1.425 -1.925 26.7 28.3 -61.4
H -1.837 -2.870 -1.886 -21.6 -10.0 -29.2
H -2.735 -3.706 0.280 35.3 18.9 1.4
H -1.493 -3.093 2.365 -33.0 -30.0 87.0
H 0.525 -1.764 2.249 15.0 9.9 13.7

**Cc1ccc([C@@H](O)/C=C\CO)cc1**

Energy above the relaxed shape: 10.7 kcal/mol

27
positions, forces
C 0.461 3.001 -2.685 21.9 22.8 26.0
C 0.538 1.812 -1.792 -22.0 -19.9 -17.6
C 1.610 1.582 -0.950 37.4 17.8 25.5
C 1.713 0.468 -0.128 -3.1 7.0 -11.0
C 0.714 -0.501 -0.188 18.7 -6.8 17.9
C 0.835 -1.709 0.659 15.7 -63.5 24.5
O 1.451 -1.455 1.931 19.5 -15.7 -27.0
C -0.462 -2.526 0.885 -9.0 61.9 17.7
C -1.554 -2.119 1.577 1.5 -16.2 0.9
C -1.809 -0.852 2.373 8.1 -21.9 17.9
O -0.773 0.118 2.347 -8.6 -1.9 -1.1
C -0.325 -0.357 -1.033 -57.8 43.2 -64.5
C -0.442 0.825 -1.880 30.1 -31.0 47.9
H 0.886 3.879 -2.153 -6.5 -9.3 -9.9
H -0.537 3.241 -2.976 -16.6 1.4 -3.7
H 1.050 2.853 -3.568 7.7 -2.0 -12.8
H 2.417 2.337 -0.853 -15.2 -10.1 -5.9
H 2.537 0.325 0.557 -0.1 2.9 -1.9
H 1.564 -2.442 0.164 -20.8 23.8 12.1
H 0.887 -0.835 2.359 -18.7 19.4 15.7
H -0.527 -3.447 0.412 -0.1 -36.0 -17.4
H -2.410 -2.833 1.634 17.0 14.0 -1.0
H -1.942 -1.119 3.453 3.1 3.2 -20.5
H -2.762 -0.457 2.044 -5.1 9.1 -2.7
H -0.720 0.440 1.445 2.3 4.1 -3.3
H -1.157 -1.073 -1.109 15.8 4.8 5.1
H -1.276 0.962 -2.519 -15.3 -1.1 -10.9

**CC(=O)NCC(=S)OCC(N)=O**

Energy above the relaxed shape: 109.1 kcal/mol

22
positions, forces
C -0.355 -2.995 0.869 71.1 79.6 -72.8
C -0.653 -1.783 -0.148 -187.9 -43.8 328.2
O -0.104 -1.516 -1.051 134.3 61.8 -244.3
N -1.795 -0.865 0.441 91.8 -116.2 -66.7
C -2.105 0.212 -0.318 15.2 114.0 170.9
C -1.026 1.305 -0.308 20.1 47.0 -12.9
S -1.205 2.744 -1.319 17.0 -69.7 52.6
O -0.023 0.960 0.579 5.9 53.0 -36.9
C 1.165 1.968 0.644 -77.6 -65.4 -129.3
C 2.212 1.714 -0.376 16.6 13.4 -50.9
N 2.011 0.467 -1.100 198.5 154.0 4.0
O 3.040 2.692 -0.528 -56.6 -108.7 2.1
H 0.693 -2.890 1.200 -2.2 4.2 -14.0
H -0.375 -3.833 0.276 -12.6 -53.0 -18.4
H -0.826 -2.951 1.748 -63.2 -4.8 64.5
H -2.048 -1.032 1.346 -16.9 -3.5 54.0
H -2.257 -0.023 -1.205 -35.8 -44.5 -188.3
H -2.997 0.698 0.107 3.2 -1.3 -10.4
H 1.522 1.862 1.520 50.4 -9.9 145.8
H 0.759 2.854 0.357 -26.0 63.7 -1.7
H 2.713 0.359 -1.858 -24.5 -0.7 20.1
H 1.255 -0.036 -1.145 -120.8 -68.9 4.3